Bonds broken and formed, calculated (gas phase, 298.15 K, bond dissociation enthalpies in kcal/mol, from a machine-learned potential, ±0.5 kcal/mol)

CC(=O)CC(CO)CO + bromine, BrBr -> OCBr + CC(=O)CC(Br)CO
Broken: C-C in CC(=O)CC(CO)CO 88.0, Br-Br in bromine, BrBr 46.0
Formed: C-Br in OCBr 68.7, C-Br in CC(=O)CC(Br)CO 70.8
ΔH = 134.0 - 139.5 = -5.5 kcal/mol